Conformers (computed, isolated molecules, atoms numbered as in the SMILES, hydrogens last, machine-learned potential, ±0.1 kcal/mol):

**CO[C@](CN)(Oc1nnno1)C(=O)NC=O**

conformer	shape	relative energy (kcal/mol)
1	C1-O2-C3-C4 54°; O2-C3-C4-N5 58°; C3-C4-N5-H22 73°; O2-C3-O6-C7 -67°; C3-O6-C7-N8 -1°	0.00
2	C1-O2-C3-C4 54°; O2-C3-C4-N5 -178°; C3-C4-N5-H22 -53°; O2-C3-O6-C7 -66°; C3-O6-C7-N8 0°	0.61
3	C1-O2-C3-C4 -176°; O2-C3-C4-N5 -61°; C3-C4-N5-H22 73°; O2-C3-O6-C7 51°; C3-O6-C7-N8 -60°	2.51
4	C1-O2-C3-C4 -175°; O2-C3-C4-N5 57°; C3-C4-N5-H22 -62°; O2-C3-O6-C7 52°; C3-O6-C7-N8 4°	2.70
5	C1-O2-C3-C4 -174°; O2-C3-C4-N5 61°; C3-C4-N5-H22 -53°; O2-C3-O6-C7 -77°; C3-O6-C7-N8 -13°	4.73

**O=C(O)C(=O)CCC(=O)C(=O)O**

conformer	shape	relative energy (kcal/mol)
1	O1-C2-O3-H13 -178°; O1-C2-C4-O5 173°; C2-C4-C6-C7 -44°; C4-C6-C7-C8 -46°; C6-C7-C8-O9 15°; hydrogen bond O3-H···O5 2.00 Å; hydrogen bond O12-H···O9 2.04 Å	0.00
2	O1-C2-O3-H13 -180°; O1-C2-C4-O5 173°; C2-C4-C6-C7 -65°; C4-C6-C7-C8 -70°; C6-C7-C8-O9 -103°; hydrogen bond O3-H···O5 2.06 Å; hydrogen bond O12-H···O9 2.03 Å	0.57
3	O1-C2-O3-H13 180°; O1-C2-C4-O5 -179°; C2-C4-C6-C7 72°; C4-C6-C7-C8 -179°; C6-C7-C8-O9 4°; hydrogen bond O3-H···O5 2.03 Å; hydrogen bond O12-H···O9 2.04 Å	0.71
4	O1-C2-O3-H13 -180°; O1-C2-C4-O5 180°; C2-C4-C6-C7 -43°; C4-C6-C7-C8 92°; C6-C7-C8-O9 35°; hydrogen bond O3-H···O5 2.00 Å; hydrogen bond O12-H···O9 2.04 Å	0.97

**C/C=C/N(C)CC(C)=O**

conformer	shape	relative energy (kcal/mol)
1	C2-C3-N4-C5 144°; C3-N4-C6-C7 -72°; N4-C6-C7-C8 -31°	0.00
2	C2-C3-N4-C5 -5°; C3-N4-C6-C7 85°; N4-C6-C7-C8 -52°	0.63
3	C2-C3-N4-C5 8°; C3-N4-C6-C7 -76°; N4-C6-C7-C8 175°	1.12
4	C2-C3-N4-C5 10°; C3-N4-C6-C7 67°; N4-C6-C7-C8 39°	1.35
5	C2-C3-N4-C5 -157°; C3-N4-C6-C7 -88°; N4-C6-C7-C8 41°	2.30

**C/C=C\N(C)CC(C)=O**

conformer	shape	relative energy (kcal/mol)
1	C2-C3-N4-C5 -72°; C3-N4-C6-C7 -66°; N4-C6-C7-C8 -38°	0.00
2	C2-C3-N4-C5 162°; C3-N4-C6-C7 -64°; N4-C6-C7-C8 174°	0.25
3	C2-C3-N4-C5 -165°; C3-N4-C6-C7 -161°; N4-C6-C7-C8 44°	0.31
4	C2-C3-N4-C5 -6°; C3-N4-C6-C7 -91°; N4-C6-C7-C8 52°	1.13
5	C2-C3-N4-C5 166°; C3-N4-C6-C7 -80°; N4-C6-C7-C8 77°	1.62

**OCC[C@H](Cl)CCl**

conformer	shape	relative energy (kcal/mol)
1	H8-O1-C2-C3 177°; O1-C2-C3-C4 -60°; C2-C3-C4-Cl5 -65°; C3-C4-C6-Cl7 -67°	0.00
2	H8-O1-C2-C3 174°; O1-C2-C3-C4 -60°; C2-C3-C4-Cl5 -67°; C3-C4-C6-Cl7 56°	0.68
3	H8-O1-C2-C3 176°; O1-C2-C3-C4 53°; C2-C3-C4-Cl5 178°; C3-C4-C6-Cl7 53°	1.00
4	H8-O1-C2-C3 170°; O1-C2-C3-C4 -61°; C2-C3-C4-Cl5 -65°; C3-C4-C6-Cl7 -173°	1.15
5	H8-O1-C2-C3 53°; O1-C2-C3-C4 -79°; C2-C3-C4-Cl5 66°; C3-C4-C6-Cl7 -61°	1.75

**C#C[C@H]1CC[C@H](C)NC1**

conformer	shape	relative energy (kcal/mol)
1	C2 on C3 equatorial; C7 on C6 equatorial	0.00
2	C2 on C3 equatorial; C7 on C6 equatorial	0.75
3	differs in other angles	6.85
4	differs in other angles	7.02